# Calculated conformers (isolated molecules, atoms numbered as in the SMILES, hydrogens last, ±0.004 eV)

## N#C/C(=N/O)n1nnc(Cl)n1

conformer,shape,energy above the lowest (eV)
1,C3-N4-O5-H12 0°; C2-C3-N6-N7 1°; hydrogen bond O5-H···N11 1.81 Å,0.000
2,C3-N4-O5-H12 -180°; C2-C3-N6-N7 -180°,0.031

12
N#C/C(=N/O)n1nnc(Cl)n1 conformer 1, 0.000 eV
N 1.207 -0.669 -3.253
C 0.957 -0.154 -2.249
C 0.649 0.492 -1.009
N 1.049 1.702 -0.851
O 0.786 2.361 0.295
N -0.077 -0.294 -0.082
N -0.445 -1.549 -0.326
N -1.084 -1.953 0.735
C -1.079 -0.912 1.596
Cl -1.792 -0.960 3.119
N -0.455 0.151 1.119
H 0.282 1.785 0.905

12
N#C/C(=N/O)n1nnc(Cl)n1 conformer 2, 0.031 eV
N -1.469 1.997 -2.137
C -0.690 1.497 -1.444
C 0.302 0.903 -0.595
N 1.452 1.463 -0.591
O 2.368 0.871 0.228
N -0.126 -0.230 0.131
N 0.615 -0.950 0.986
N -0.163 -1.891 1.425
C -1.362 -1.705 0.815
Cl -2.694 -2.701 1.086
N -1.381 -0.675 -0.003
H 3.148 1.420 0.100

## N#C/C(=N\O)n1nnc(Cl)n1

conformer,shape,energy above the lowest (eV)
1,C3-N4-O5-H12 180°; C2-C3-N6-N7 0°,0.000
2,C3-N4-O5-H12 -180°; C2-C3-N6-N7 179°,0.025

12
N#C/C(=N\O)n1nnc(Cl)n1 conformer 1, 0.000 eV
N -0.602 1.405 2.804
C -0.565 0.781 1.831
C -0.590 -0.032 0.652
N -1.475 -0.914 0.383
O -2.415 -0.992 1.378
N 0.449 0.169 -0.276
N 1.398 1.079 -0.064
N 2.191 1.017 -1.092
C 1.673 0.054 -1.893
Cl 2.367 -0.388 -3.364
N 0.576 -0.504 -1.415
H -3.008 -1.677 1.057

12
N#C/C(=N\O)n1nnc(Cl)n1 conformer 2, 0.025 eV
N 1.060 -2.226 1.734
C 0.446 -1.557 1.019
C -0.364 -0.784 0.127
N -1.455 -1.177 -0.408
O -1.764 -2.455 -0.022
N 0.093 0.516 -0.178
N -0.532 1.352 -1.003
N 0.192 2.434 -1.026
C 1.240 2.198 -0.199
Cl 2.459 3.325 0.089
N 1.213 1.000 0.354
H -2.588 -2.626 -0.487

## N#C/C(=N/c1cc(O)cc2ccccc12)[C@@H](O)C1CCOCC1

conformer,shape,energy above the lowest (eV)
1,C3-N4-C5-C6 -78°; C6-C7-O8-H25 -179°; C2-C3-C16-O17 -17°; C3-C16-O17-H32 -70°; C3-C16-C18-C19 -60°; C16 on C18 equatorial,0.000
2,C3-N4-C5-C6 98°; C6-C7-O8-H25 179°; C2-C3-C16-O17 -36°; C3-C16-O17-H32 67°; C3-C16-C18-C19 172°; C16 on C18 equatorial,0.000
3,C3-N4-C5-C6 103°; C6-C7-O8-H25 3°; C2-C3-C16-O17 -32°; C3-C16-O17-H32 66°; C3-C16-C18-C19 -63°; C16 on C18 equatorial,0.037
4,C3-N4-C5-C6 80°; C6-C7-O8-H25 180°; C2-C3-C16-O17 -171°; C3-C16-O17-H32 -55°; C3-C16-C18-C19 -61°; C16 on C18 equatorial,0.041
5,C3-N4-C5-C6 -68°; C6-C7-O8-H25 -180°; C2-C3-C16-O17 -39°; C3-C16-O17-H32 -67°; C3-C16-C18-C19 -61°; C16 on C18 equatorial,0.047

## N#C/C(=N\c1cc(O)cc2ccccc12)[C@@H](O)C1CCOCC1

conformer,shape,energy above the lowest (eV)
1,C3-N4-C5-C6 -60°; C6-C7-O8-H25 179°; C2-C3-C16-O17 177°; C3-C16-O17-H32 3°; C3-C16-C18-C19 -59°; C16 on C18 equatorial; hydrogen bond O17-H···N4 2.00 Å,0.000
2,C3-N4-C5-C6 54°; C6-C7-O8-H25 -5°; C2-C3-C16-O17 158°; C3-C16-O17-H32 22°; C3-C16-C18-C19 -179°; C16 on C18 equatorial; hydrogen bond O17-H···N4 2.04 Å,0.105
3,C3-N4-C5-C6 -55°; C6-C7-O8-H25 179°; C2-C3-C16-O17 -60°; C3-C16-O17-H32 -66°; C3-C16-C18-C19 179°; C16 on C18 equatorial,0.118
4,C3-N4-C5-C6 60°; C6-C7-O8-H25 -178°; C2-C3-C16-O17 -3°; C3-C16-O17-H32 -66°; C3-C16-C18-C19 -62°; C16 on C18 equatorial,0.186
5,C3-N4-C5-C6 100°; C6-C7-O8-H25 -179°; C2-C3-C16-O17 -29°; C3-C16-O17-H32 -64°; C3-C16-C18-C19 72°; C16 on C18 equatorial,0.210

## N#C/C(=N/c1cnnc([C@@](N)(O)c2ncccn2)n1)c1nnsn1

conformer,shape,energy above the lowest (eV)
1,C3-N4-C5-C6 120°; N8-C9-C10-N11 -38°; C9-C10-N11-H26 168°; C9-C10-O12-H28 127°; C9-C10-C13-N14 56°; hydrogen bond O12-H···N18 1.93 Å,0.000
2,C3-N4-C5-C6 -132°; N8-C9-C10-N11 -16°; C9-C10-N11-H26 -63°; C9-C10-O12-H28 140°; C9-C10-C13-N14 55°; hydrogen bond O12-H···N18 2.02 Å,0.038
3,C3-N4-C5-C6 -144°; N8-C9-C10-N11 -33°; C9-C10-N11-H26 47°; C9-C10-O12-H28 119°; C9-C10-C13-N14 -115°; hydrogen bond O12-H···N14 1.90 Å,0.051
4,C3-N4-C5-C6 139°; N8-C9-C10-N11 1°; C9-C10-N11-H26 -50°; C9-C10-O12-H28 134°; C9-C10-C13-N14 56°; hydrogen bond O12-H···N18 2.02 Å,0.067
5,C3-N4-C5-C6 132°; N8-C9-C10-N11 -10°; C9-C10-N11-H26 -57°; C9-C10-O12-H28 133°; C9-C10-C13-N14 58°; hydrogen bond O12-H···N18 2.02 Å,0.070

## N#C/C(=N\c1cnnc([C@@](N)(O)c2ncccn2)n1)c1nnsn1

conformer,shape,energy above the lowest (eV)
1,C3-N4-C5-C6 143°; N8-C9-C10-N11 -13°; C9-C10-N11-H26 -60°; C9-C10-O12-H28 132°; C9-C10-C13-N14 -124°; hydrogen bond O12-H···N14 2.00 Å,0.000
2,C3-N4-C5-C6 139°; N8-C9-C10-N11 -17°; C9-C10-N11-H26 -62°; C9-C10-O12-H28 133°; C9-C10-C13-N14 58°; hydrogen bond O12-H···N18 2.01 Å,0.001
3,C3-N4-C5-C6 -137°; N8-C9-C10-N11 -119°; C9-C10-N11-H26 85°; C9-C10-O12-H28 3°; C9-C10-C13-N14 -38°; hydrogen bond O12-H···N8 1.98 Å,0.014
4,C3-N4-C5-C6 142°; N8-C9-C10-N11 -21°; C9-C10-N11-H26 42°; C9-C10-O12-H28 124°; C9-C10-C13-N14 -127°; hydrogen bond O12-H···N14 1.95 Å,0.018
5,C3-N4-C5-C6 -140°; N8-C9-C10-N11 146°; C9-C10-N11-H26 -65°; C9-C10-O12-H28 125°; C9-C10-C13-N14 65°; hydrogen bond O12-H···N18 1.98 Å,0.074